Electron affinities of radicals, computed (gas phase, 298.15 K, ±0.6 kcal/mol)

radical,anion,electron affinity (kcal/mol)
C[Si](C)(C)c1cccc(C[CH]C(=O)O)c1,C[Si](C)(C)c1cccc(C[CH-]C(=O)O)c1,45.6
C[Si](C)(C)c1cccc(CCC([O])=O)c1,C[Si](C)(C)c1cccc(CCC(=O)[O-])c1,82.6